**Bonds broken and formed (calculated, gas phase, 298.15 K, bond dissociation enthalpies in kJ/mol, machine-learned potential, ±2 kJ/mol)**

CCCC(O)=CCc1ccccc1 + ClCl -> OC(Cl)=CCc1ccccc1 + CCCCl: ΔH -78.3 kJ/mol
  broken: C-C in CCCC(O)=CCc1ccccc1 430.5, Cl-Cl in ClCl 242.0
  formed: C-Cl in OC(Cl)=CCc1ccccc1 394.6, C-Cl in CCCCl 356.2

N#Cc1cccc(C(F)(F)F)c1 + N -> N#Cc1cccc(N)c1 + FC(F)F: ΔH 19.7 kJ/mol
  broken: C-C in N#Cc1cccc(C(F)(F)F)c1 457.7, N-H in N 448.6
  formed: C-N in N#Cc1cccc(N)c1 440.5, C-H in FC(F)F 446.1